## Calculated conformers (gas phase, atoms numbered as in the SMILES, hydrogens last, machine-learned potential, ±0.1 kcal/mol)

### C#C[C@H](CCC)C(=O)O

conformer: shape | ΔE (kcal/mol)
1: C2-C3-C4-C5 63°; C3-C4-C5-C6 -179°; C2-C3-C7-O8 107°; C3-C7-O9-H19 178° | 0.00
2: C2-C3-C4-C5 179°; C3-C4-C5-C6 -180°; C2-C3-C7-O8 -118°; C3-C7-O9-H19 180° | 0.12
3: C2-C3-C4-C5 64°; C3-C4-C5-C6 180°; C2-C3-C7-O8 -130°; C3-C7-O9-H19 178° | 0.20
4: C2-C3-C4-C5 -64°; C3-C4-C5-C6 179°; C2-C3-C7-O8 9°; C3-C7-O9-H19 -179° | 0.25
5: C2-C3-C4-C5 -59°; C3-C4-C5-C6 -180°; C2-C3-C7-O8 146°; C3-C7-O9-H19 -177° | 0.27

### CC(=O)[C@](C)(N)O

1: C1-C2-C4-C5 53°; C2-C4-N6-H14 -71°; C2-C4-O7-H16 9°; hydrogen bond O7-H···O3 1.96 Å | 0.00
2: C1-C2-C4-C5 -82°; C2-C4-N6-H14 147°; C2-C4-O7-H16 94°; hydrogen bond N6-H···O3 2.15 Å | 1.70
3: C1-C2-C4-C5 -74°; C2-C4-N6-H14 81°; C2-C4-O7-H16 157° | 2.58
4: C1-C2-C4-C5 -44°; C2-C4-N6-H14 -39°; C2-C4-O7-H16 -90° | 5.11
5: C1-C2-C4-C5 -169°; C2-C4-N6-H14 -63°; C2-C4-O7-H16 72° | 5.73

### FC(F)[C@H]1CC[C@H](OC(F)(F)F)C1

1: F1-C2-C4-C5 -176°; C6-C7-O8-C9 100°; C7-O8-C9-F10 -55° | 0.00
2: F1-C2-C4-C5 -55°; C6-C7-O8-C9 148°; C7-O8-C9-F10 57° | 0.15
3: F1-C2-C4-C5 178°; C6-C7-O8-C9 94°; C7-O8-C9-F10 63° | 0.98
4: F1-C2-C4-C5 60°; C6-C7-O8-C9 -43°; C7-O8-C9-F10 80° | 4.43
5: F1-C2-C4-C5 -179°; C6-C7-O8-C9 -87°; C7-O8-C9-F10 157° | 4.92

### FC(F)[C@H]1CC[C@@H](OC(F)(F)F)C1

1: F1-C2-C4-C5 179°; C6-C7-O8-C9 -99°; C7-O8-C9-F10 57° | 0.00
2: F1-C2-C4-C5 62°; C6-C7-O8-C9 -150°; C7-O8-C9-F10 64° | 0.01
3: F1-C2-C4-C5 64°; C6-C7-O8-C9 -155°; C7-O8-C9-F10 62° | 1.09
4: F1-C2-C4-C5 62°; C6-C7-O8-C9 -88°; C7-O8-C9-F10 -64° | 1.44